Conformers, computed (isolated molecules, atoms numbered as in the SMILES, hydrogens last, ±0.4 kJ/mol)

**CC(=O)Nc1nc2ccc(N)cc2[nH]1**

conformer: shape | ΔE (kJ/mol)
1: C1-C2-N4-C5 -180°; C2-N4-C5-N6 180°; C9-C10-N11-H21 154°; hydrogen bond N14-H···O3 2.04 Å | 0.0
2: C1-C2-N4-C5 0°; C2-N4-C5-N6 -1°; C9-C10-N11-H21 154° | 30.2

**CC(=O)Nc1nc2ccc(OC(C)=O)cc2[nH]1**

1: C1-C2-N4-C5 179°; C2-N4-C5-N6 -180°; C9-C10-O11-C12 -118°; C10-O11-C12-C13 180°; hydrogen bond N17-H···O3 2.04 Å | 0.0
2: C1-C2-N4-C5 -178°; C2-N4-C5-N6 180°; C9-C10-O11-C12 -69°; C10-O11-C12-C13 179°; hydrogen bond N17-H···O3 2.04 Å | 0.5
3: C1-C2-N4-C5 -180°; C2-N4-C5-N6 179°; C9-C10-O11-C12 -91°; C10-O11-C12-C13 0°; hydrogen bond N17-H···O3 2.02 Å | 14.3
4: C1-C2-N4-C5 0°; C2-N4-C5-N6 1°; C9-C10-O11-C12 128°; C10-O11-C12-C13 -179° | 30.2

**CC(=O)Nc1nc2ccc(S(C)(=O)=O)cc2[nH]1**

1: C1-C2-N4-C5 177°; C2-N4-C5-N6 -180°; C9-C10-S11-C12 -83°; hydrogen bond N17-H···O3 2.03 Å | 0.0
2: C1-C2-N4-C5 178°; C2-N4-C5-N6 -179°; C9-C10-S11-C12 84°; hydrogen bond N17-H···O3 2.03 Å | 0.0
3: C1-C2-N4-C5 180°; C2-N4-C5-N6 180°; C9-C10-S11-C12 -87°; hydrogen bond N17-H···O3 2.02 Å | 0.1
4: C1-C2-N4-C5 1°; C2-N4-C5-N6 0°; C9-C10-S11-C12 -81° | 31.9

**CC(=O)Nc1nc2ccc(S)cc2[nH]1**

1: C1-C2-N4-C5 180°; C2-N4-C5-N6 -180°; C9-C10-S11-H21 -40°; hydrogen bond N14-H···O3 2.03 Å | 0.0
2: C1-C2-N4-C5 -180°; C2-N4-C5-N6 -180°; C9-C10-S11-H21 142°; hydrogen bond N14-H···O3 2.03 Å | 0.9
3: C1-C2-N4-C5 0°; C2-N4-C5-N6 0°; C9-C10-S11-H21 36° | 30.9